## Bond dissociation enthalpy by substituent, calculated (gas phase, 298.15 K, ±1.8 kJ/mol)

substituent: molecule | product | bond dissociation enthalpy (kJ/mol)
- mercapto: O=CCC(=O)S | [CH2]C=O + O=[C]S | 301.0
- H: O=CCC=O | [CH]=O + [CH2]C=O | 309.6
- allyl: C=CCC(=O)CC=O | C=CC[C]=O + [CH2]C=O | 312.8
- vinyl: C=CC(=O)CC=O | C=C[C]=O + [CH2]C=O | 314.6
- ethyl: CCC(=O)CC=O | CC[C]=O + [CH2]C=O | 315.0
- phenyl: O=CCC(=O)c1ccccc1 | [CH2]C=O + O=[C]c1ccccc1 | 316.3
- 4-methylphenyl: Cc1ccc(C(=O)CC=O)cc1 | Cc1ccc([C]=O)cc1 + [CH2]C=O | 316.4
- 4-aminophenyl: Nc1ccc(C(=O)CC=O)cc1 | Nc1ccc([C]=O)cc1 + [CH2]C=O | 316.6
- 4-fluorophenyl: O=CCC(=O)c1ccc(F)cc1 | [CH2]C=O + O=[C]c1ccc(F)cc1 | 316.8
- chloromethyl: O=CCC(=O)CCl | [CH2]C=O + O=[C]CCl | 317.4
- methoxymethyl: COCC(=O)CC=O | COC[C]=O + [CH2]C=O | 319.1
- chloro: O=CCC(=O)Cl | [CH2]C=O + O=[C]Cl | 319.6
- cyano: N#CC(=O)CC=O | N#C[C]=O + [CH2]C=O | 320.5
- fluoromethyl: O=CCC(=O)CF | [CH2]C=O + O=[C]CF | 322.1
- 2-oxopropyl: CC(=O)CC(=O)CC=O | CC(=O)C[C]=O + [CH2]C=O | 322.3
- dimethylamino: CN(C)C(=O)CC=O | CN(C)[C]=O + [CH2]C=O | 323.2
- hydroxymethyl: O=CCC(=O)CO | [CH2]C=O + O=[C]CO | 324.3
- difluoromethyl: O=CCC(=O)C(F)F | [CH2]C=O + O=[C]C(F)F | 325.4
- carboxy: O=CCC(=O)C(=O)O | [CH2]C=O + O=[C]C(=O)O | 328.1
- carbamoyl: NC(=O)C(=O)CC=O | NC(=O)[C]=O + [CH2]C=O | 335.5

- 4-pyridyl: CCCC(=O)OC(=O)Cc1ccncc1 | CCCC(=O)O[C]=O + [CH2]c1ccncc1 | 328.7
- amino: CCCC(=O)OC(=O)CN | CCCC(=O)O[C]=O + [CH2]N | 347.2
- methoxycarbonyl: CCCC(=O)OC(=O)CC(=O)OC | CCCC(=O)O[C]=O + [CH2]C(=O)OC | 355.8
- phenoxy: CCCC(=O)OC(=O)COc1ccccc1 | CCCC(=O)O[C]=O + [CH2]Oc1ccccc1 | 358.2
- H: CCCC(=O)OC(C)=O | CCCC(=O)O[C]=O + [CH3] | 378.0
- benzyl: CCCC(=O)OC(=O)CCc1ccccc1 | CCCC(=O)O[C]=O + [CH2]Cc1ccccc1 | 384.5

- isopropyl: COc1ccc(C(C)C)o1 | COc1c[c]c(C(C)C)o1 + [H] | 499.7
- cyclopropyl: COc1ccc(C2CC2)o1 | COc1c[c]c(C2CC2)o1 + [H] | 499.7
- methyl: COc1ccc(C)o1 | COc1c[c]c(C)o1 + [H] | 499.8
- aminomethyl: COc1ccc(CN)o1 | COc1c[c]c(CN)o1 + [H] | 499.8
- H: COc1ccco1 | COc1c[c]co1 + [H] | 500.1
- vinyl: C=Cc1ccc(OC)o1 | C=Cc1[c]cc(OC)o1 + [H] | 500.4
- methylthio: COc1ccc(SC)o1 | COc1c[c]c(SC)o1 + [H] | 501.0
- amino: COc1ccc(N)o1 | COc1c[c]c(N)o1 + [H] | 502.1
- formyl: COc1ccc(C=O)o1 | COc1c[c]c(C=O)o1 + [H] | 502.3
- carboxy: COc1ccc(C(=O)O)o1 | COc1c[c]c(C(=O)O)o1 + [H] | 503.9
- methoxycarbonyl: COC(=O)c1ccc(OC)o1 | COC(=O)c1[c]cc(OC)o1 + [H] | 504.0
- hydroxy: COc1ccc(O)o1 | COc1c[c]c(O)o1 + [H] | 505.1
- trifluoromethyl: COc1ccc(C(F)(F)F)o1 | COc1c[c]c(C(F)(F)F)o1 + [H] | 505.3
- chloro: COc1ccc(Cl)o1 | COc1c[c]c(Cl)o1 + [H] | 505.6
- acetoxy: COc1ccc(OC(C)=O)o1 | COc1c[c]c(OC(C)=O)o1 + [H] | 505.8
- carbamoyl: COc1ccc(C(N)=O)o1 | COc1c[c]c(C(N)=O)o1 + [H] | 506.0
- methylsulfonyl: COc1ccc(S(C)(=O)=O)o1 | COc1c[c]c(S(C)(=O)=O)o1 + [H] | 507.7
- acetamido: COc1ccc(NC(C)=O)o1 | COc1c[c]c(NC(C)=O)o1 + [H] | 508.3
- fluoro: COc1ccc(F)o1 | COc1c[c]c(F)o1 + [H] | 508.9
- nitro: COc1ccc([N+](=O)[O-])o1 | COc1c[c]c([N+](=O)[O-])o1 + [H] | 509.5